Conformers of COC(=O)[C@@H]1C=CCC[C@H]1c1ccccc1, computed (isolated molecules, atoms numbered as in the SMILES, hydrogens last, ±0.1 kcal/mol):

conformer,shape,energy above the lowest (kcal/mol)
1,C1-O2-C3-O4 -1°; O2-C3-C5-C6 -84°; C9-C10-C11-C12 54°,0.00
2,C1-O2-C3-O4 0°; O2-C3-C5-C6 -77°; C9-C10-C11-C12 54°,0.02
3,C1-O2-C3-O4 -2°; O2-C3-C5-C6 -63°; C9-C10-C11-C12 97°,0.70
4,C1-O2-C3-O4 -1°; O2-C3-C5-C6 92°; C9-C10-C11-C12 63°,0.91
5,C1-O2-C3-O4 -1°; O2-C3-C5-C6 -81°; C9-C10-C11-C12 54°,1.12